## Geometry (calculated, gas phase, Å, at the energy minimum)

### Cc1cc(S[C@H]2CCCC[C@H]2C)cc(C(N)=O)c1, C15H21NOS

39
Cc1cc(S[C@H]2CCCC[C@H]2C)cc(C(N)=O)c1
H -2.71 1.72 -3.77
C -0.54 -0.50 1.07
H 2.39 -1.11 -2.42
H -1.30 -1.08 -3.30
S -1.38 -0.48 -0.49
H 1.58 -3.02 4.21
C -2.39 1.42 -2.77
C 1.53 -2.94 3.12
H -2.54 2.26 -2.10
N -0.83 2.70 3.87
O 0.98 1.86 4.92
C 0.79 -1.71 2.70
H -3.04 0.61 -2.44
C 0.78 -0.57 3.51
H 0.83 -1.74 -1.91
C -0.93 0.98 -2.79
H 1.67 1.19 -1.87
H -1.08 1.51 1.57
H 1.50 0.15 -0.46
H -0.89 3.40 4.58
H 0.88 -1.52 -4.37
H -1.10 -0.02 -4.68
C 0.13 -1.65 1.48
H 2.55 -2.92 2.75
C -0.56 0.62 1.90
C 1.11 0.34 -1.46
C 0.76 -0.63 -3.75
H 1.05 -3.84 2.73
H -0.44 1.68 -0.82
C 1.32 -0.88 -2.36
C 0.13 1.75 4.06
H 1.32 0.17 -4.23
C -0.35 0.75 -1.38
H 0.13 -2.52 0.82
C -0.72 -0.24 -3.68
H 1.29 -0.57 4.47
H -0.34 1.80 -3.20
H -1.68 2.46 3.39
C 0.10 0.58 3.12

Rotational constants (GHz): 0.627, 0.215, 0.182

### Cc1cc(S[C@H]2CCCC[C@@H]2C)cc(C(N)=O)c1, C15H21NOS

39
Cc1cc(S[C@H]2CCCC[C@@H]2C)cc(C(N)=O)c1
C 2.59 2.42 1.92
S 0.08 1.40 -1.17
C -3.13 -1.70 -3.82
H 2.45 2.72 -0.20
C -1.56 -0.34 -2.40
H -0.80 -0.61 0.91
H 2.10 -0.27 2.44
H -2.83 -4.55 1.69
H 1.90 2.30 2.77
C -1.22 -0.81 -0.07
C 3.54 1.23 1.89
C -2.08 -1.90 -0.18
H -3.19 -2.77 -4.01
H 2.67 0.23 -0.53
C 0.83 3.76 0.76
H -3.39 -3.02 -1.48
H 4.29 1.38 1.11
H -2.71 -4.42 -0.01
H 0.29 3.95 -0.16
H 3.47 -0.91 1.54
C -2.44 -1.41 -2.52
H 4.08 1.16 2.83
C 2.78 -0.06 1.61
C 1.76 2.56 0.64
N -2.81 -3.97 0.88
H 1.44 -0.86 0.11
C -0.95 -0.02 -1.18
H 1.40 4.65 1.02
O -2.05 -2.28 2.17
C -2.69 -2.20 -1.40
H -4.14 -1.31 -3.81
C 1.02 1.24 0.38
H -1.34 0.27 -3.27
H -2.60 -1.23 -4.65
H 3.14 3.34 2.09
C -2.30 -2.72 1.06
H 0.30 1.10 1.19
H 0.09 3.58 1.55
C 1.99 0.06 0.31

Rotational constants (GHz): 0.577, 0.219, 0.176

### CO[C@H]1C[C@H](CN)[C@]2(C#CC=O)N[C@]12N(C)C, C12H19N3O2

36
CO[C@H]1C[C@H](CN)[C@]2(C#CC=O)N[C@]12N(C)C
C 0.26 -0.58 -0.65
O 2.94 -4.44 0.69
C -1.08 3.24 1.31
H -2.16 3.21 1.53
H -2.97 -1.16 1.39
C 0.82 0.37 -2.94
C -2.24 -0.87 2.14
H 2.26 -0.41 -4.16
H -2.31 -1.56 2.98
H 1.09 -0.58 2.10
H -2.50 0.14 2.50
C 3.13 -3.39 0.12
C 2.09 -2.42 -0.14
C 1.25 -1.57 -0.36
C -0.64 1.55 -1.24
H -0.05 -0.19 -3.32
N -0.90 -0.94 1.58
H 2.09 -1.22 -2.77
H 4.13 -3.10 -0.23
N 2.10 -0.29 -3.17
H -0.93 3.83 0.40
C -1.19 1.20 0.15
H 1.49 1.11 -1.05
H -0.06 0.38 3.04
H -1.39 1.33 -2.00
C 0.12 -0.59 2.57
H 0.12 -1.37 3.34
N -1.14 -1.02 -0.86
O -0.56 1.94 1.18
C 0.59 0.65 -1.47
H -1.20 -1.99 -0.56
H -0.56 3.72 2.14
C -0.81 -0.26 0.34
H 0.84 1.33 -3.47
H -0.38 2.61 -1.31
H -2.27 1.34 0.20

Rotational constants (GHz): 0.582, 0.362, 0.261

### CO[C@H]1C[C@H](CN)[C@@]2(C#CC=O)N[C@@]12N(C)C, C12H19N3O2

36
CO[C@H]1C[C@H](CN)[C@@]2(C#CC=O)N[C@@]12N(C)C
C -0.54 -0.63 -0.25
H 0.05 -3.85 -0.77
H 1.94 -2.74 0.37
H 1.79 -1.01 0.75
C 1.54 -1.78 0.03
H -0.78 1.56 -3.69
H -0.01 -1.99 4.94
C -0.53 -0.21 2.26
O 0.62 -0.17 5.55
C -0.24 0.31 -1.40
H -2.12 -1.38 0.72
H -1.89 1.66 -1.34
H -1.77 2.16 0.94
C -0.29 -2.87 -1.09
H 0.22 3.49 0.95
C -0.22 -0.51 3.39
C -0.86 1.68 0.57
H 0.13 -2.65 -2.08
C 0.15 -0.92 4.72
H 0.32 2.30 2.24
H 2.02 -1.54 -0.93
H -0.35 2.51 -1.40
N -1.93 -0.53 0.19
H 2.36 2.16 1.27
H 0.72 0.60 -3.80
H -0.76 0.03 -4.60
O -0.77 -0.21 -2.60
C 0.34 2.42 1.16
N 1.60 1.87 0.67
C -0.87 1.65 -0.98
C -0.37 0.54 -3.72
N 0.10 -1.89 -0.08
H 0.85 0.40 -1.49
C -0.87 0.21 0.94
H 1.81 2.23 -0.25
H -1.38 -2.89 -1.18

Rotational constants (GHz): 0.744, 0.323, 0.270

### C=C/C=C/CCC(=O)O, C7H10O2

19
C=C/C=C/CCC(=O)O
C -0.78 2.48 -0.77
H -1.29 -0.08 -0.09
H -0.33 -4.23 -1.13
O -1.27 -2.70 0.25
C 0.96 -1.80 0.47
H -1.68 2.07 -1.21
H -1.00 4.37 -1.68
C -0.10 -2.73 -0.04
H 1.56 -1.47 -0.38
O 0.41 -3.66 -0.87
H 0.48 4.16 -0.60
H 1.21 -0.07 1.70
C -0.41 3.74 -1.03
C -0.02 1.58 0.10
C 0.39 -0.61 1.24
H 1.63 -2.39 1.10
H -0.25 -0.99 2.03
H 0.88 1.99 0.55
C -0.39 0.32 0.36

Rotational constants (GHz): 4.027, 0.606, 0.587

### C=C/C=C\CCC(=O)O, C7H10O2

19
C=C/C=C\CCC(=O)O
O -2.18 -1.34 -1.84
H -0.07 0.42 1.85
C 0.18 1.38 1.43
C 1.07 -1.08 -0.24
H -0.59 2.45 3.08
H -3.05 -1.08 -1.51
C 0.81 1.42 0.12
H 0.80 -1.20 0.81
O -1.75 -1.09 0.35
H 1.64 0.56 -1.58
H 0.21 -1.61 -2.17
H 0.08 -2.87 -0.95
C 0.04 -1.79 -1.11
C 1.20 0.37 -0.61
C -0.12 2.49 2.11
H 0.97 2.41 -0.29
C -1.36 -1.36 -0.76
H 0.09 3.47 1.71
H 2.03 -1.57 -0.38

Rotational constants (GHz): 2.521, 0.990, 0.823